Elephant cut from germanium, Ge72H56, heated, 1.5 ps at each temperature, calculated

| temperature (K) | bonds left from before heating | pieces | outcome |
| --- | --- | --- | --- |
| 300 | 100% | 1 | holds its shape |
| 700 | 100% | 1 | holds its shape |
| 1100 | 100% | 1 | holds its shape |
| 1600 | 100% | 1 | holds its shape |
| 2200 | 92% | 3 | loses a piece |

Pieces at the end of 2200 K: Ge72H53, H2 (hydrogen) and H

* * *

Six-legged bug cut from copper, Cu54

Root-mean-square spreads of the atoms along three axes (Å): as cut 4.3 × 4.1 × 1.8, relaxed 2.8 × 2.6 × 1.7

Energy released: 37.1 eV, error not measured

* * *

Snake cut from germanium, Ge28H44, heated, 1.5 ps at each temperature

| temperature (K) | bonds left from before heating | pieces | outcome |
| --- | --- | --- | --- |
| 300 | 100% | 1 | holds its shape |
| 700 | 100% | 1 | holds its shape |
| 1100 | 100% | 1 | holds its shape |
| 1600 | 100% | 1 | holds its shape |
| 2200 | 92% | 2 | loses a piece |

Pieces at the end of 2200 K: Ge28H42 and H2 (hydrogen)

* * *

Snowman cut from silver, Ag38

Root-mean-square spreads of the atoms along three axes (Å): as cut 4.5 × 2.0 × 1.8, relaxed 3.2 × 2.2 × 1.8

Energy released: 6.3 eV, error not measured